Calculated reaction energies (gas phase, 298.15 K, ±3 kJ/mol)

reaction,type,heat of reaction (kJ/mol)
CS(=O)(=O)N1CC(CN)CC1=O + chlorine (ClCl) -> CS(=O)(=O)N1CC(C(N)Cl)CC1=O + hydrogen chloride (Cl),chlorination of a saturated carbon,-148
CS(=O)(=O)N1CC(F)CC1=O + chlorine (ClCl) -> CS(=O)(=O)N1CC(F)C(Cl)C1=O + hydrogen chloride (Cl),chlorination of a saturated carbon,-101